Computed positions (Å), relaxed molecules. Atoms in no particular order

atom x y z
C1 -0.108 -0.465 0.436
C2 0.153 0.589 -0.557
C3 -0.665 2.624 -1.359
C4 1.172 0.623 -1.443
Cl5 -0.925 -3.694 3.479
H6 1.127 -3.438 1.538
O7 2.249 1.767 -3.204
H8 0.332 3.604 -2.927
C9 -1.201 -0.367 1.300
C10 0.481 -2.576 1.466
C11 -1.456 -1.358 2.239
C12 0.307 2.746 -2.273
H13 -1.461 3.335 -1.206
H14 -1.857 0.487 1.240
C15 -0.613 -2.457 2.315
H16 -2.300 -1.280 2.907
O17 -0.774 1.583 -0.501
C18 1.336 1.718 -2.391
C19 0.727 -1.583 0.532
H20 1.580 -1.688 -0.122
H21 1.898 -0.174 -1.473

Bonds of each atom but hydrogen, with their lengths:
C1: C2 1.471, C9 1.397, C19 1.399
C2: C1 1.471, C4 1.351, O17 1.360
C3: C12 1.340, H13 1.078, O17 1.353
C4: C2 1.351, C18 1.458, H21 1.079
Cl5: C15 1.727
O7: C18 1.223
C9: C1 1.397, C11 1.389, H14 1.079
C10: H6 1.080, C15 1.390, C19 1.385
C11: C9 1.389, C15 1.387, H16 1.079
C12: C3 1.340, H8 1.079, C18 1.459
C15: Cl5 1.727, C10 1.390, C11 1.387
O17: C2 1.360, C3 1.353
C18: C4 1.458, O7 1.223, C12 1.459
C19: C1 1.399, C10 1.385, H20 1.080

Double bond: O7=C18
Aromatic bonds: C1:C9, C1:C19, C2:C4, C2:O17, C3:C12, C3:O17, C4:C18, C9:C11, C10:C15, C10:C19, C11:C15, C12:C18

SMILES: O=c1ccoc(-c2ccc(Cl)cc2)c1

Atoms in the order of the SMILES: O7, C18, C12, C3, O17, C2, C1, C9, C11, C15, Cl5, C10, C19, C4

atom x y z
O1 0.200 1.150 -1.996
H2 -0.555 -3.439 0.607
H3 -2.339 -1.851 0.213
H4 -1.739 -0.901 1.589
C5 0.345 1.303 -0.805
C6 -1.944 0.232 -0.234
H7 2.653 2.478 -1.693
O8 -0.902 1.913 1.119
H9 1.850 0.820 0.587
C10 1.674 1.608 -0.149
H11 1.106 -2.808 0.578
H12 1.561 2.526 0.428
H13 0.041 -2.446 1.958
C14 -1.643 -1.059 0.508
H15 -1.944 0.058 -1.307
N16 2.799 1.709 -1.051
H17 -2.907 0.625 0.087
C18 0.084 -2.593 0.874
O19 -0.316 -1.425 0.190
C20 -0.866 1.219 0.127
H21 2.842 0.881 -1.631

Bonds of each atom but hydrogen, with their lengths:
O1: C5 1.210
C5: O1 1.210, C10 1.513, C20 1.530
C6: C14 1.519, H15 1.087, H17 1.089, C20 1.506
O8: C20 1.211
C10: C5 1.513, H9 1.093, H12 1.090, N16 1.445
C14: H3 1.095, H4 1.097, C6 1.519, O19 1.413
N16: H7 1.012, C10 1.445, H21 1.012
C18: H2 1.093, H11 1.086, H13 1.095, O19 1.411
O19: C14 1.413, C18 1.411
C20: C5 1.530, C6 1.506, O8 1.211

Double bonds: O1=C5, O8=C20

SMILES: COCCC(=O)C(=O)CN

Atoms in the order of the SMILES: C18, O19, C14, C6, C20, O8, C5, O1, C10, N16